Relaxed molecules, calculated positions (Å). Atoms in the order of the SMILES, hydrogens last

**O=C1N[C@H](F)[C@H]1C(F)(F)F**

| atom | x (Å) | y (Å) | z (Å) |
| --- | --- | --- | --- |
| O1 | -0.417 | -2.337 | -0.675 |
| C2 | -0.205 | -1.164 | -0.707 |
| N3 | -0.599 | -0.152 | -1.551 |
| C4 | 0.027 | 0.908 | -0.818 |
| F5 | 1.018 | 1.538 | -1.525 |
| C6 | 0.561 | -0.145 | 0.172 |
| C7 | 0.079 | -0.021 | 1.588 |
| F8 | 0.415 | -1.082 | 2.314 |
| F9 | -1.253 | 0.106 | 1.637 |
| F10 | 0.601 | 1.061 | 2.176 |
| H11 | -1.230 | -0.140 | -2.335 |
| H12 | -0.637 | 1.675 | -0.430 |
| H13 | 1.642 | -0.245 | 0.150 |

**Cc1ccc(/C(CN(C)C)=N\O)cc1**

| atom | x (Å) | y (Å) | z (Å) |
| --- | --- | --- | --- |
| C1 | -2.888 | -3.408 | -1.348 |
| C2 | -1.874 | -2.483 | -0.740 |
| C3 | -1.687 | -1.195 | -1.235 |
| C4 | -0.725 | -0.349 | -0.695 |
| C5 | 0.093 | -0.783 | 0.350 |
| C6 | 1.083 | 0.143 | 0.946 |
| C7 | 0.708 | 1.586 | 1.179 |
| N8 | 0.714 | 2.375 | -0.049 |
| C9 | 2.067 | 2.553 | -0.550 |
| C10 | 0.101 | 3.667 | 0.200 |
| N11 | 2.275 | -0.143 | 1.324 |
| O12 | 2.633 | -1.475 | 1.074 |
| C13 | -0.098 | -2.072 | 0.859 |
| C14 | -1.073 | -2.901 | 0.324 |
| H15 | -2.414 | -4.082 | -2.062 |
| H16 | -3.367 | -4.022 | -0.587 |
| H17 | -3.660 | -2.853 | -1.877 |
| H18 | -2.304 | -0.845 | -2.053 |
| H19 | -0.592 | 0.652 | -1.082 |
| H20 | -0.302 | 1.619 | 1.590 |
| H21 | 1.398 | 2.003 | 1.926 |
| H22 | 2.705 | 3.086 | 0.171 |
| H23 | 2.032 | 3.125 | -1.476 |
| H24 | 2.522 | 1.586 | -0.753 |
| H25 | 0.088 | 4.246 | -0.723 |
| H26 | 0.645 | 4.246 | 0.962 |
| H27 | -0.925 | 3.530 | 0.538 |
| H28 | 3.544 | -1.491 | 1.375 |
| H29 | 0.512 | -2.420 | 1.678 |
| H30 | -1.211 | -3.892 | 0.736 |